# Geometry (computed, gas phase, Å, at the energy minimum)

## CS/C(C)=C\CC#N, C6H9NS

Rotational constants (GHz): 3.410, 0.820, 0.728

17
CS/C(C)=C\CC#N
H 2.250 0.682 -1.114
H 0.369 -2.107 -0.419
H -2.074 -1.572 -1.453
H -0.190 3.494 0.682
C 1.877 0.078 -0.287
H 2.322 -0.913 -0.345
C 0.380 2.568 0.649
H -2.237 -0.513 -0.062
N -2.450 -3.469 1.012
H 0.448 2.158 1.653
C -0.239 -1.211 -0.386
C 0.382 -0.025 -0.332
C -2.142 -2.555 0.375
H 1.369 2.777 0.255
H 2.213 0.544 0.640
S -0.550 1.468 -0.436
C -1.729 -1.404 -0.431

## Cl[C@@H]1C[C@@H](C2CC2)CO1, C7H11ClO

Rotational constants (GHz): 2.843, 0.777, 0.711

20
Cl[C@@H]1C[C@@H](C2CC2)CO1
Cl -0.294 2.634 2.192
C -0.438 1.472 -0.277
H 1.902 -0.042 1.416
C -1.461 -1.775 -0.668
H -1.501 1.629 -0.126
C -0.160 -1.028 -0.723
H 0.226 -3.221 -0.773
H -2.181 -1.457 0.073
C -0.198 -2.428 -0.177
H 2.178 0.084 -0.333
H -0.433 -0.107 1.167
O 1.675 1.841 0.592
C 0.065 0.116 0.221
H -0.199 1.600 -1.335
C 0.429 2.421 0.521
H -0.076 -2.545 0.890
H -1.886 -2.131 -1.593
C 1.544 0.410 0.493
H 0.525 3.432 0.143
H 0.285 -0.905 -1.703

## Cl[C@@H]1C[C@H](C2CC2)CO1, C7H11ClO

Rotational constants (GHz): 2.430, 0.901, 0.807

20
Cl[C@@H]1C[C@H](C2CC2)CO1
H -0.071 2.145 1.204
C -0.717 0.215 -2.240
C 1.221 -0.578 1.033
C 0.328 -0.869 -2.205
C -0.325 0.391 2.367
C -0.359 -0.443 -0.940
H -1.671 -0.020 -2.686
Cl -1.572 -0.948 2.453
H -0.476 0.964 3.273
H -1.503 1.221 0.725
C 0.417 0.335 0.087
C -0.472 1.142 1.057
H 1.094 1.012 -0.436
H -1.086 -1.131 -0.529
O 0.949 -0.128 2.367
H 0.074 -1.829 -2.627
H -0.381 1.230 -2.393
H 0.897 -1.616 0.934
H 1.359 -0.574 -2.337
H 2.296 -0.520 0.893

## COC(=O)/C=C/CC(C)(C)C, C9H16O2

Rotational constants (GHz): 2.898, 0.406, 0.395

27
COC(=O)/C=C/CC(C)(C)C
C -2.548 -0.586 0.643
H -1.175 -3.371 -0.863
O 1.108 3.098 0.138
H 3.433 3.684 1.115
C 1.774 2.158 -0.221
H -0.709 1.399 -0.329
C -0.431 -1.769 1.233
H -3.241 -0.314 -0.155
H 3.346 4.235 -0.565
H -1.385 -0.528 -1.839
H 4.769 3.308 -0.011
H -0.937 -2.331 2.019
H -2.675 -2.533 -1.276
H -2.498 -3.300 0.305
H -2.183 0.330 1.105
C -1.404 -1.442 0.104
H -3.106 -1.139 1.399
H 1.985 0.094 -0.933
C -1.972 -2.738 -0.468
C 3.698 3.440 0.089
C -0.666 -0.708 -1.034
H -0.017 -0.863 1.675
H 0.108 -1.369 -1.433
C 1.259 0.838 -0.636
C -0.053 0.593 -0.638
H 0.400 -2.375 0.867
O 3.118 2.190 -0.292

## Clc1cc(C2CC2)[nH]n1, C6H7ClN2

Rotational constants (GHz): 3.864, 0.726, 0.642

16
Clc1cc(C2CC2)[nH]n1
H 0.473 1.725 1.314
H -1.587 1.246 -0.187
C -1.437 0.182 -0.214
N -1.908 -2.039 -0.414
C 1.655 1.125 -0.465
H 0.979 1.625 -1.141
C 1.351 1.182 0.999
H 2.178 1.202 1.692
H 0.011 -2.623 -0.088
C -2.402 -0.814 -0.446
C -0.265 -0.526 -0.031
Cl -4.067 -0.562 -0.742
H 1.813 -0.903 0.415
N -0.598 -1.830 -0.159
C 1.114 -0.097 0.238
H 2.689 1.106 -0.772

## Oc1nccc(Cc2ccccc2)n1, C11H10N2O

Rotational constants (GHz): 1.542, 0.396, 0.357

24
Oc1nccc(Cc2ccccc2)n1
H 1.536 2.429 0.795
H 2.130 0.184 1.030
H 0.022 -0.406 -2.023
C -1.044 -1.818 2.499
H -1.523 -1.711 3.463
H -0.871 3.761 -2.485
C 0.116 0.617 -1.685
O -1.224 -3.988 -0.201
C 0.343 3.241 -0.794
C 0.856 0.891 -0.533
C -0.843 -2.965 0.575
C -0.503 1.646 -2.382
C -0.073 -0.930 2.076
N 0.102 -2.186 0.060
C -0.391 2.961 -1.940
C 0.486 -1.159 0.819
H 2.152 -0.816 -0.430
N -1.445 -2.851 1.755
H 0.236 -0.096 2.686
C 0.962 2.208 -0.095
C 1.514 -0.234 0.233
H -1.902 -4.459 0.294
H 0.437 4.259 -0.444
H -1.073 1.423 -3.273